Calculated isomers (isolated molecules, 298.15 K)

C5H11FOS (±1.5 kJ/mol)

isomer,ΔH relative to the lowest isomer listed (kJ/mol)
COCCSCCF,57.2
CCC[C@@H](F)[S@](C)=O,53.6
CS[C@@H](F)CCCO,2.0
CSC[C@@H](F)CCO,0.0

C7H7Cl2N (±1.9 kJ/mol)

isomer,ΔH relative to the lowest isomer listed (kJ/mol)
Nc1ccc(C(Cl)Cl)cc1,6.0
N[C@@H](Cl)c1cccc(Cl)c1,0.0

C3H4FNO2 (±1.4 kJ/mol)

isomer,ΔH relative to the lowest isomer listed (kJ/mol)
N#CC(O)(O)CF,68.9
O=C(O)[C@@H]1N[C@H]1F,65.9
NCC(=O)C(=O)F,31.7
NC(=O)C(=O)CF,0.0

C10H14OS (±2 kJ/mol)

isomer,ΔH relative to the lowest isomer listed (kJ/mol)
COCCc1cccc(SC)c1,41.2
CCc1cccc(C[S@@](C)=O)c1,34.3
COc1cccc(CCSC)c1,29.4
CCc1cccc(OCSC)c1,23.2
CC(C)COc1cccc(S)c1,7.6
CSc1cccc(CCCO)c1,0.0

C7H4F3NO2 (±2 kJ/mol)

isomer,ΔH relative to the lowest isomer listed (kJ/mol)
O=[N+]([O-])c1ccccc1C(F)(F)F,322.4
C#C[C@@H]1C(=O)NC(=O)[C@H]1C(F)(F)F,131.4
O=Cc1ncccc1OC(F)(F)F,107.9
O=C(O)c1ccncc1C(F)(F)F,25.0
O=C(O)c1cncc(C(F)(F)F)c1,0.0

C10H11NO2 (±1 kJ/mol)

isomer,ΔH relative to the lowest isomer listed (kJ/mol)
Nc1ccc([C@@H](C=O)/C=C/O)cc1,11.5
Nc1ccc([C@@H](C=O)/C=C\O)cc1,0.0

C13H10FN3O2 (±3 kJ/mol)

isomer,ΔH relative to the lowest isomer listed (kJ/mol)
COc1cccc(F)c1Nc1ccc2nnoc2c1,32.0
CC(=O)Nc1ccc2cc(F)ccc2c1NOC#N,0.0

C6H9FN2 (±1.7 kJ/mol)

isomer,ΔH relative to the lowest isomer listed (kJ/mol)
CN(C)[C@@]1(C#N)C[C@@H]1F,177.5
CC(C)n1ccc(F)n1,57.2
CC(C)c1c[nH]c(F)n1,0.0